Computed isomers (isolated molecules, 298.15 K)

C7H11F3OSi (±0.5 kcal/mol)

{"isomer": "C[Si](C)(C)C(=C=O)CC(F)(F)F", "enthalpy_above_the_lowest_of_these_kcal_per_mol": 0.0}
{"isomer": "C[Si](C)(C)C#CCOC(F)(F)F", "enthalpy_above_the_lowest_of_these_kcal_per_mol": 26.6}
{"isomer": "FC(F)(F)O[C@H]1CCC=C[C@H]1[SiH3]", "enthalpy_above_the_lowest_of_these_kcal_per_mol": 28.6}
{"isomer": "FC(F)(F)O[C@H]1C=CCC[C@H]1[SiH3]", "enthalpy_above_the_lowest_of_these_kcal_per_mol": 30.7}
{"isomer": "C[Si](C)(C)[C@H]1C=C1OC(F)(F)F", "enthalpy_above_the_lowest_of_these_kcal_per_mol": 57.6}
{"isomer": "C=C[C@H]([SiH3])OC/C=C/C(F)(F)F", "enthalpy_above_the_lowest_of_these_kcal_per_mol": 64.1}

C8H10N4S (±0.6 kcal/mol)

{"isomer": "C(=N\\[C@H]1NCCS1)/c1ncccn1", "enthalpy_above_the_lowest_of_these_kcal_per_mol": 0.0}
{"isomer": "c1nnc2c(n1)S[C@H]1NCC[C@H]1C2", "enthalpy_above_the_lowest_of_these_kcal_per_mol": 5.3}
{"isomer": "C(=C\\[C@H]1NCCS1)/c1cncnn1", "enthalpy_above_the_lowest_of_these_kcal_per_mol": 23.1}
{"isomer": "C=CNc1nsc(C#CN(C)C)n1", "enthalpy_above_the_lowest_of_these_kcal_per_mol": 35.6}
{"isomer": "C(#CN1CCCCC1)c1nnns1", "enthalpy_above_the_lowest_of_these_kcal_per_mol": 51.4}
{"isomer": "C#Cc1nnn(C(=C)[C@H](C)SC)n1", "enthalpy_above_the_lowest_of_these_kcal_per_mol": 61.0}

C6H9FO2 (±0.19 kcal/mol)

{"isomer": "CC[C@H]1COC(=O)[C@@H]1F", "enthalpy_above_the_lowest_of_these_kcal_per_mol": 0.0}
{"isomer": "CC[C@H]1COC(=O)[C@H]1F", "enthalpy_above_the_lowest_of_these_kcal_per_mol": 0.3}

C10H13NO2 (±0.2 kcal/mol)

{"isomer": "CC(=O)C/C=C/C=C/C=C/C(N)=O", "enthalpy_above_the_lowest_of_these_kcal_per_mol": 0.0}
{"isomer": "CC(=O)C/C=C/C=C\\C=C\\C(N)=O", "enthalpy_above_the_lowest_of_these_kcal_per_mol": 1.2}
{"isomer": "CC(=O)C/C=C/C=C/C=C\\C(N)=O", "enthalpy_above_the_lowest_of_these_kcal_per_mol": 1.2}
{"isomer": "CC(=O)C/C=C/C=C\\C=C/C(N)=O", "enthalpy_above_the_lowest_of_these_kcal_per_mol": 3.4}

C14H19FNOP (±0.3 kcal/mol)

{"isomer": "CC[C@]1(C(=O)Nc2cccc(P(C)C)c2)C[C@@H]1F", "enthalpy_above_the_lowest_of_these_kcal_per_mol": 0.0}
{"isomer": "CC[C@]1(C(=O)Nc2cccc(P(C)C)c2)C[C@H]1F", "enthalpy_above_the_lowest_of_these_kcal_per_mol": 1.0}

C9H17NO2 (±0.2 kcal/mol)

{"isomer": "CC(C)[C@H]1C(=O)OC[C@@H]1N(C)C", "enthalpy_above_the_lowest_of_these_kcal_per_mol": 0.0}
{"isomer": "CC(C)[C@H]1C(=O)OC[C@H]1N(C)C", "enthalpy_above_the_lowest_of_these_kcal_per_mol": 0.9}

C17H26N2S (±0.3 kcal/mol)

{"isomer": "CN([C@H]1CC[C@@H]2CCCC[C@H]2C1)[C@@H]1Cc2csnc2C1", "enthalpy_above_the_lowest_of_these_kcal_per_mol": 0.0}
{"isomer": "CN([C@H]1CC[C@H]2CCCC[C@H]2C1)[C@@H]1Cc2csnc2C1", "enthalpy_above_the_lowest_of_these_kcal_per_mol": 3.9}
{"isomer": "CN([C@H]1Cc2csnc2C1)[C@H]1CC[C@H]2CCCC[C@H]2C1", "enthalpy_above_the_lowest_of_these_kcal_per_mol": 4.5}
{"isomer": "CN([C@H]1CC[C@H]2CCCC[C@@H]2C1)[C@@H]1Cc2csnc2C1", "enthalpy_above_the_lowest_of_these_kcal_per_mol": 6.1}

C9H11NO (±0.5 kcal/mol)

{"isomer": "CCc1ccccc1C(N)=O", "enthalpy_above_the_lowest_of_these_kcal_per_mol": 0.0}
{"isomer": "CC(=O)Nc1ccccc1C", "enthalpy_above_the_lowest_of_these_kcal_per_mol": 1.8}
{"isomer": "CC(=O)c1ccccc1CN", "enthalpy_above_the_lowest_of_these_kcal_per_mol": 17.5}
{"isomer": "CC(C)(C)c1cocc1C#N", "enthalpy_above_the_lowest_of_these_kcal_per_mol": 31.6}